Computed forces (±0.009 eV/Å), one bond to hydrogen stretched or pressed. Atoms in the order of the SMILES, hydrogens last

molecule	bond	relaxed length (Å)	length (Å)	force on H, away from its neighbour (eV/Å)	energy above the relaxed shape (eV)
CC(=O)O[C@H](F)Cc1cccs1	C11–H21	1.077	1.400	-4.955	1.077
C1=CC(c2ccco2)C=CN1	C3–H14	1.097	1.426	-3.935	0.901